# Bond lengths and angles, computed (gas phase, atoms numbered as in the SMILES, hydrogens last)

## C[Si](C)(C)c1ccc(C(=O)N[C@H]2CCC[C@@H]2S(N)(=O)=O)cc1

bond	length (Å)
C1-Si2	1.867
Si2-C3	1.866
Si2-C4	1.867
Si2-C5	1.879
C5:C6	1.399
C6:C7	1.391
C7:C8	1.394
C8-C9	1.493
C9=O10	1.228
C9-N11	1.352
N11-C12	1.454
C12-C13	1.528
C13-C14	1.526
C14-C15	1.528
C15-C16	1.543
C16-S17	1.786
S17-N18	1.630
S17=O19	1.429
S17=O20	1.429
C8:C21	1.394
C21:C22	1.387
C22:C5	1.403
C16-C12	1.556

angle	value (degrees)
C1-Si2-C3	110.2
C1-Si2-C4	109.8
C1-Si2-C5	108.4
C3-Si2-C4	110.2
C3-Si2-C5	109.3
C4-Si2-C5	108.8
Si2-C5-C6	122.4
Si2-C5-C22	120.2
C6-C5-C22	117.4
C5-C6-C7	121.4
C6-C7-C8	120.2
C7-C8-C9	123.2
C7-C8-C21	119.3
C9-C8-C21	117.5

## C/C=C/c1cccc(CCO)c1

bond	length (Å)
C1-C2	1.494
C2=C3	1.337
C3-C4	1.468
C4:C5	1.396
C5:C6	1.391
C6:C7	1.387
C7:C8	1.399
C8-C9	1.504
C9-C10	1.526
C10-O11	1.416
C8:C12	1.391
C12:C4	1.401

angle	value (degrees)
C1-C2-C3	123.8
C2-C3-C4	126.9
C3-C4-C5	118.8
C3-C4-C12	123.0
C5-C4-C12	118.2
C4-C5-C6	120.8
C5-C6-C7	120.1
C6-C7-C8	120.3
C7-C8-C9	120.4
C7-C8-C12	118.9
C9-C8-C12	120.6
C8-C9-C10	111.2
C9-C10-O11	112.4
C8-C12-C4	121.6

## C/C=C\c1cccc(CCO)c1

bond	length (Å)
C1-C2	1.497
C2=C3	1.340
C3-C4	1.471
C4:C5	1.398
C5:C6	1.389
C6:C7	1.390
C7:C8	1.395
C8-C9	1.504
C9-C10	1.526
C10-O11	1.416
C8:C12	1.394
C12:C4	1.399

angle	value (degrees)
C1-C2-C3	127.7
C2-C3-C4	127.7
C3-C4-C5	119.1
C3-C4-C12	122.6
C5-C4-C12	118.3
C4-C5-C6	120.7
C5-C6-C7	120.2
C6-C7-C8	120.4
C7-C8-C9	120.6
C7-C8-C12	118.8
C9-C8-C12	120.5
C8-C9-C10	111.2
C9-C10-O11	112.3
C8-C12-C4	121.6

## O=[N+]([O-])c1n[nH]nc1O

bond	length (Å)
O1=N2	1.211
N2-O3	1.239
N2-C4	1.425
C4:N5	1.330
N5:N6	1.307
N6:N7	1.335
N7:C8	1.326
C8-O9	1.324
C8:C4	1.405

angle	value (degrees)
O1-N2-O3	125.4
O1-N2-C4	120.0
O3-N2-C4	114.5
N2-C4-N5	123.7
N2-C4-C8	126.3
N5-C4-C8	110.0
C4-N5-N6	101.7
N5-N6-N7	118.0
N6-N7-C8	102.6
N7-C8-O9	122.5
N7-C8-C4	107.7
O9-C8-C4	129.8